Conformers (computed, isolated molecules, atoms numbered as in the SMILES, hydrogens last, ±0.1 kcal/mol):

**C[Si](C)(C)CC(=O)SCc1ccncc1**

conformer	shape	relative energy (kcal/mol)
1	C1-Si2-C5-C6 171°; Si2-C5-C6-O7 76°; C5-C6-S8-C9 166°; C6-S8-C9-C10 -79°; S8-C9-C10-C11 -77°	0.00
2	C1-Si2-C5-C6 56°; Si2-C5-C6-O7 77°; C5-C6-S8-C9 164°; C6-S8-C9-C10 -78°; S8-C9-C10-C11 102°	0.03
3	C1-Si2-C5-C6 -75°; Si2-C5-C6-O7 66°; C5-C6-S8-C9 176°; C6-S8-C9-C10 -122°; S8-C9-C10-C11 53°	2.03
4	C1-Si2-C5-C6 175°; Si2-C5-C6-O7 74°; C5-C6-S8-C9 175°; C6-S8-C9-C10 175°; S8-C9-C10-C11 91°	2.39
5	C1-Si2-C5-C6 71°; Si2-C5-C6-O7 83°; C5-C6-S8-C9 176°; C6-S8-C9-C10 -179°; S8-C9-C10-C11 -89°	2.52

**C[Si](C)(C)CSC(=O)COC(F)(F)F**

conformer	shape	relative energy (kcal/mol)
1	C1-Si2-C5-S6 -65°; Si2-C5-S6-C7 -92°; C5-S6-C7-O8 -3°; S6-C7-C9-O10 -10°; C7-C9-O10-C11 -103°	0.00
2	C1-Si2-C5-S6 -177°; Si2-C5-S6-C7 94°; C5-S6-C7-O8 -2°; S6-C7-C9-O10 159°; C7-C9-O10-C11 -88°	1.37
3	C1-Si2-C5-S6 -177°; Si2-C5-S6-C7 89°; C5-S6-C7-O8 5°; S6-C7-C9-O10 -166°; C7-C9-O10-C11 90°	1.68

**C[Si](C)(C)CSC(=O)Cc1ccc(Cl)cc1**

conformer	shape	relative energy (kcal/mol)
1	C1-Si2-C5-S6 176°; Si2-C5-S6-C7 -89°; C5-S6-C7-O8 -8°; S6-C7-C9-C10 -94°; C7-C9-C10-C11 98°	0.00
2	C1-Si2-C5-S6 65°; Si2-C5-S6-C7 89°; C5-S6-C7-O8 8°; S6-C7-C9-C10 93°; C7-C9-C10-C11 80°	0.03
3	C1-Si2-C5-S6 -61°; Si2-C5-S6-C7 170°; C5-S6-C7-O8 3°; S6-C7-C9-C10 100°; C7-C9-C10-C11 -108°	1.56

**C[Si](C)(C)CSC(=O)Cc1ccncc1**

conformer	shape	relative energy (kcal/mol)
1	C1-Si2-C5-S6 66°; Si2-C5-S6-C7 89°; C5-S6-C7-O8 7°; S6-C7-C9-C10 96°; C7-C9-C10-C11 81°	0.00
2	C1-Si2-C5-S6 57°; Si2-C5-S6-C7 -95°; C5-S6-C7-O8 1°; S6-C7-C9-C10 100°; C7-C9-C10-C11 -110°	1.02
3	C1-Si2-C5-S6 -60°; Si2-C5-S6-C7 172°; C5-S6-C7-O8 2°; S6-C7-C9-C10 100°; C7-C9-C10-C11 -108°	1.38
4	C1-Si2-C5-S6 57°; Si2-C5-S6-C7 167°; C5-S6-C7-O8 -2°; S6-C7-C9-C10 -104°; C7-C9-C10-C11 -69°	1.41

**Cc1ccc(CC(=O)SCBr)cc1**

conformer	shape	relative energy (kcal/mol)
1	C4-C5-C6-C7 -108°; C5-C6-C7-O8 -93°; C6-C7-S9-C10 -178°; C7-S9-C10-Br11 -90°	0.00
2	C4-C5-C6-C7 -106°; C5-C6-C7-O8 -69°; C6-C7-S9-C10 -179°; C7-S9-C10-Br11 -88°	0.04
3	C4-C5-C6-C7 112°; C5-C6-C7-O8 107°; C6-C7-S9-C10 -178°; C7-S9-C10-Br11 87°	0.12
4	C4-C5-C6-C7 -74°; C5-C6-C7-O8 86°; C6-C7-S9-C10 175°; C7-S9-C10-Br11 -178°	1.36
5	C4-C5-C6-C7 99°; C5-C6-C7-O8 79°; C6-C7-S9-C10 176°; C7-S9-C10-Br11 175°	1.39

**Cc1ccc(CC(=O)SC[C@@H]2CO2)cc1**

conformer	shape	relative energy (kcal/mol)
1	C4-C5-C6-C7 76°; C5-C6-C7-O8 -81°; C6-C7-S9-C10 -172°; C7-S9-C10-C11 86°; S9-C10-C11-C12 -98°	0.00
2	C4-C5-C6-C7 99°; C5-C6-C7-O8 74°; C6-C7-S9-C10 177°; C7-S9-C10-C11 87°; S9-C10-C11-C12 -99°	0.38
3	C4-C5-C6-C7 -71°; C5-C6-C7-O8 85°; C6-C7-S9-C10 175°; C7-S9-C10-C11 -79°; S9-C10-C11-C12 -91°	0.45
4	C4-C5-C6-C7 107°; C5-C6-C7-O8 83°; C6-C7-S9-C10 176°; C7-S9-C10-C11 82°; S9-C10-C11-C12 146°	0.61
5	C4-C5-C6-C7 109°; C5-C6-C7-O8 85°; C6-C7-S9-C10 176°; C7-S9-C10-C11 84°; S9-C10-C11-C12 144°	0.66